Electron affinities of radicals, computed (isolated molecules, 298.15 K, ±0.5 kcal/mol):

radical: anion; electron affinity (kcal/mol)
- C#CCN=CCOC([CH2])=O: C#CCN=CCOC([CH2-])=O; 47.4
- C#CCN=CC[O]: C#CCN=CC[O-]; 55.0
- [C]#CCN=CCO: [C-]#CCN=CCO; 77.3
- [C]#CCN=CCOC(C)=O: [C-]#CCN=CCOC(C)=O; 78.4